Bond strengths, calculated (gas phase, 298.15 K, ±1.8 kJ/mol):

**N=CCBr**

bond	radicals formed	bond dissociation enthalpy (kJ/mol)
C-C	[CH]=N + [CH2]Br	368
C-Br	[CH2]C=N + bromine atom ([Br])	248
N-H	[N]=CCBr + hydrogen atom ([H])	382
C-H	N=[C]CBr + hydrogen atom ([H])	410
C-H	N=C[CH]Br + hydrogen atom ([H])	372

**N=CCC(F)(F)F**

bond	radicals formed	bond dissociation enthalpy (kJ/mol)
C-C	[CH]=N + [CH2]C(F)(F)F	373
C-C	[CH2]C=N + F[C](F)F	367
C-F	N=CC[C](F)F + fluorine atom ([F])	527
N-H	[N]=CCC(F)(F)F + hydrogen atom ([H])	375
C-H	N=[C]CC(F)(F)F + hydrogen atom ([H])	399
C-H	N=C[CH]C(F)(F)F + hydrogen atom ([H])	388

**N=CCC1CCC1**

bond	radicals formed	bond dissociation enthalpy (kJ/mol)
C-C	[CH]=N + [CH2]C1CCC1	370
C-C	[CH2]C=N + [CH]1CCC1	335
N-H	[N]=CCC1CCC1 + hydrogen atom ([H])	375
C-H	N=[C]CC1CCC1 + hydrogen atom ([H])	399
C-H	N=C[CH]C1CCC1 + hydrogen atom ([H])	367
C-H	N=CC[C]1CCC1 + hydrogen atom ([H])	413
C-H	N=CCC1[CH]CC1 + hydrogen atom ([H])	421
C-H	N=CCC1C[CH]C1 + hydrogen atom ([H])	418